Conformers (calculated, isolated molecules, atoms numbered as in the SMILES, hydrogens last, from a machine-learned potential, ±0.004 eV)

CC/C=C\[C@H]1C[C@@H]1Cl

{"conformer": "1", "shape": "C1-C2-C3-C4 119°; C3-C4-C5-C6 -140°", "energy_above_the_lowest_ev": 0.000}
{"conformer": "2", "shape": "C1-C2-C3-C4 -117°; C3-C4-C5-C6 -145°", "energy_above_the_lowest_ev": 0.009}
{"conformer": "3", "shape": "C1-C2-C3-C4 -116°; C3-C4-C5-C6 50°", "energy_above_the_lowest_ev": 0.016}
{"conformer": "4", "shape": "C1-C2-C3-C4 116°; C3-C4-C5-C6 72°", "energy_above_the_lowest_ev": 0.034}
{"conformer": "5", "shape": "C1-C2-C3-C4 -112°; C3-C4-C5-C6 -39°", "energy_above_the_lowest_ev": 0.095}

C=CO[C@H](/C=C/CCl)C(F)(F)F

{"conformer": "1", "shape": "C1-C2-O3-C4 9°; C2-O3-C4-C5 -85°; O3-C4-C5-C6 -1°; C5-C6-C7-Cl8 -116°; O3-C4-C9-F10 -61°", "energy_above_the_lowest_ev": 0.000}
{"conformer": "2", "shape": "C1-C2-O3-C4 8°; C2-O3-C4-C5 -84°; O3-C4-C5-C6 -8°; C5-C6-C7-Cl8 -1°; O3-C4-C9-F10 60°", "energy_above_the_lowest_ev": 0.008}
{"conformer": "3", "shape": "C1-C2-O3-C4 -9°; C2-O3-C4-C5 -142°; O3-C4-C5-C6 5°; C5-C6-C7-Cl8 -117°; O3-C4-C9-F10 -60°", "energy_above_the_lowest_ev": 0.056}
{"conformer": "4", "shape": "C1-C2-O3-C4 -167°; C2-O3-C4-C5 -149°; O3-C4-C5-C6 6°; C5-C6-C7-Cl8 -117°; O3-C4-C9-F10 -178°", "energy_above_the_lowest_ev": 0.056}
{"conformer": "5", "shape": "C1-C2-O3-C4 -170°; C2-O3-C4-C5 -149°; O3-C4-C5-C6 1°; C5-C6-C7-Cl8 -1°; O3-C4-C9-F10 -178°", "energy_above_the_lowest_ev": 0.061}

C=CO[C@H](/C=C\CCl)C(F)(F)F

{"conformer": "1", "shape": "C1-C2-O3-C4 3°; C2-O3-C4-C5 -78°; O3-C4-C5-C6 147°; C5-C6-C7-Cl8 -111°; O3-C4-C9-F10 -57°", "energy_above_the_lowest_ev": 0.000}
{"conformer": "2", "shape": "C1-C2-O3-C4 3°; C2-O3-C4-C5 -76°; O3-C4-C5-C6 -34°; C5-C6-C7-Cl8 114°; O3-C4-C9-F10 -60°", "energy_above_the_lowest_ev": 0.047}
{"conformer": "3", "shape": "C1-C2-O3-C4 2°; C2-O3-C4-C5 -79°; O3-C4-C5-C6 143°; C5-C6-C7-Cl8 119°; O3-C4-C9-F10 -58°", "energy_above_the_lowest_ev": 0.061}
{"conformer": "4", "shape": "C1-C2-O3-C4 173°; C2-O3-C4-C5 -72°; O3-C4-C5-C6 130°; C5-C6-C7-Cl8 -98°; O3-C4-C9-F10 -177°", "energy_above_the_lowest_ev": 0.083}
{"conformer": "5", "shape": "C1-C2-O3-C4 -168°; C2-O3-C4-C5 -153°; O3-C4-C5-C6 149°; C5-C6-C7-Cl8 -121°; O3-C4-C9-F10 -177°", "energy_above_the_lowest_ev": 0.093}

CCc1c(C(C)C)noc1C#N

{"conformer": "1", "shape": "C1-C2-C3-C4 -79°; C3-C4-C5-C6 157°", "energy_above_the_lowest_ev": 0.000}
{"conformer": "2", "shape": "C1-C2-C3-C4 -97°; C3-C4-C5-C6 -68°", "energy_above_the_lowest_ev": 0.020}
{"conformer": "3", "shape": "C1-C2-C3-C4 150°; C3-C4-C5-C6 71°", "energy_above_the_lowest_ev": 0.033}